Vibrations (computed, gas phase, harmonic)

C=C[C@H](N/C=C/[N+](=O)[O-])c1ccc(F)cc1, C11H11FN2O2:

Frequencies (harmonic, cm-1): 23, 38, 50, 65, 99, 114, 162, 187, 207, 220, 253, 301, 334, 406, 420, 423, 448, 473, 525, 547, 596, 611, 644, 683, 732, 740, 780, 792, 828, 835, 856, 893, 936, 954, 962, 983, 996, 1008, 1020, 1035, 1041, 1113, 1136, 1178, 1221, 1249, 1270, 1292, 1301, 1317, 1322, 1322, 1357, 1366, 1394, 1446, 1451, 1524, 1553, 1561, 1644, 1659, 1689, 1700, 2994, 3153, 3165, 3184, 3189, 3210, 3218, 3218, 3250, 3275, 3658
Zero-point energy: 543.1 kJ/mol
Entropy at 298.15 K (vibrations below 60 cm^-1 counted as 60): 513.6 J/(mol K)
Rotational constants (GHz): 1.410, 0.201, 0.189

COc1ccc([C@H](CCC#N)C(=O)O)cc1, C12H13NO3:

Frequencies (harmonic, cm-1): 30, 39, 40, 62, 81, 100, 134, 155, 174, 222, 252, 269, 332, 351, 371, 383, 408, 425, 485, 531, 554, 578, 611, 640, 662, 700, 738, 788, 813, 830, 850, 858, 880, 950, 976, 986, 1016, 1030, 1044, 1082, 1109, 1132, 1164, 1183, 1198, 1202, 1214, 1223, 1255, 1279, 1296, 1325, 1340, 1361, 1373, 1382, 1422, 1460, 1476, 1480, 1493, 1507, 1518, 1554, 1630, 1664, 1807, 2296, 3024, 3064, 3068, 3078, 3093, 3115, 3122, 3162, 3176, 3180, 3207, 3222, 3768
Zero-point energy: 610.4 kJ/mol
Entropy at 298.15 K (vibrations below 60 cm^-1 counted as 60): 526.9 J/(mol K)
Rotational constants (GHz): 0.715, 0.341, 0.273

C=C(CO)c1cn[nH]c1, C6H8N2O:

Frequencies (harmonic, cm-1): 48, 112, 171, 180, 274, 324, 384, 469, 529, 590, 619, 676, 689, 752, 839, 878, 914, 937, 948, 991, 1004, 1060, 1069, 1163, 1179, 1216, 1276, 1330, 1358, 1407, 1415, 1431, 1461, 1507, 1513, 1598, 1689, 3035, 3095, 3150, 3239, 3252, 3278, 3690, 3833
Zero-point energy: 362.3 kJ/mol
Entropy at 298.15 K (vibrations below 60 cm^-1 counted as 60): 376.8 J/(mol K)
Rotational constants (GHz): 3.101, 1.243, 0.922

C=C(C)[C@H]1C=C1CO, C7H10O:

Frequencies (harmonic, cm-1): 27, 63, 123, 184, 195, 256, 282, 351, 355, 434, 520, 596, 701, 736, 785, 858, 896, 956, 975, 998, 1001, 1024, 1053, 1070, 1092, 1162, 1219, 1279, 1368, 1396, 1411, 1424, 1443, 1488, 1497, 1499, 1697, 1831, 3018, 3028, 3086, 3087, 3092, 3130, 3144, 3233, 3286, 3840
Zero-point energy: 395.9 kJ/mol
Entropy at 298.15 K (vibrations below 60 cm^-1 counted as 60): 395.2 J/(mol K)
Rotational constants (GHz): 4.253, 1.062, 1.048

CO[C@H]1C[C@H]2CC[C@H](SC)[C@H]21, C9H16OS:

Frequencies (harmonic, cm-1): 54, 62, 110, 116, 162, 172, 196, 213, 266, 298, 350, 376, 450, 485, 612, 643, 728, 742, 758, 814, 857, 863, 905, 927, 960, 974, 982, 984, 1004, 1035, 1072, 1084, 1097, 1123, 1164, 1182, 1188, 1194, 1213, 1230, 1248, 1260, 1268, 1298, 1314, 1323, 1327, 1355, 1356, 1362, 1389, 1473, 1476, 1482, 1487, 1491, 1500, 1502, 1516, 2996, 3002, 3041, 3047, 3052, 3054, 3057, 3088, 3092, 3098, 3106, 3109, 3124, 3127, 3141, 3143
Zero-point energy: 624.2 kJ/mol
Entropy at 298.15 K (vibrations below 60 cm^-1 counted as 60): 448.1 J/(mol K)
Rotational constants (GHz): 1.640, 0.634, 0.547

COCC(=O)Cc1ccncc1, C9H11NO2:

Frequencies (harmonic, cm-1): 22, 38, 79, 82, 101, 169, 226, 244, 301, 378, 385, 457, 472, 519, 546, 633, 678, 754, 787, 840, 843, 888, 950, 981, 1005, 1008, 1018, 1028, 1093, 1102, 1136, 1171, 1188, 1228, 1237, 1243, 1246, 1265, 1284, 1314, 1371, 1397, 1446, 1473, 1476, 1496, 1501, 1518, 1531, 1611, 1644, 1778, 2978, 3002, 3051, 3064, 3078, 3142, 3147, 3171, 3172, 3191, 3202
Zero-point energy: 492.7 kJ/mol
Entropy at 298.15 K (vibrations below 60 cm^-1 counted as 60): 449.3 J/(mol K)
Rotational constants (GHz): 1.384, 0.683, 0.518